**Calculated isomers of C6H8F3NO2 (isolated molecules, 298.15 K, from a machine-learned potential, ±2 kJ/mol)**

isomer,enthalpy above the lowest of these (kJ/mol)
N#CC[C@H](O)[C@H](O)CC(F)(F)F,0.0
N#CCC[C@H](O)[C@@H](O)C(F)(F)F,9.5
CCC[C@](O)(C#N)OC(F)(F)F,25.5
CC(=O)CC(=N)COC(F)(F)F,25.8
CC[C@](O)(C#N)COC(F)(F)F,25.8
C=C[C@H](OC(=O)CN)C(F)(F)F,34.6
C=C[C@H](OC(C)=N)OC(F)(F)F,63.0
NCC(=O)/C=C/[C@H](O)C(F)(F)F,65.1
C#CCC[C@](N)(O)OC(F)(F)F,113.1
CC#C[C@](N)(O)COC(F)(F)F,146.3
C=C(N)CO/C=C\OC(F)(F)F,147.3
CN(C)C(=C=O)COC(F)(F)F,153.2